**Reaction thermochemistry (calculated, gas phase, 298.15 K, ±1 kcal/mol)**

reaction	heat of reaction (kcal/mol)	Gibbs energy of reaction (kcal/mol)	log10 K
CS(=O)(=O)c1cc(F)cc2ncncc12 + O[N+](=O)[O-] → CS(=O)(=O)c1cc(F)c([N+](=O)[O-])c2ncncc12 + O	-17.7	-16.6	12.2
CS(=O)(=O)c1cc(F)cc2ncncc12 + O[N+](=O)[O-] → CS(=O)(=O)c1cc(F)cc2ncnc([N+](=O)[O-])c12 + O	-18.5	-16.4	12.0
CS(=O)(=O)c1cc(NCC#N)c2nnncc2n1 + O[N+](=O)[O-] → CS(=O)(=O)c1cc(NCC#N)c2nnnc([N+](=O)[O-])c2n1 + O	-20.1	-18.9	13.9
CS(=O)(=O)c1cc(NCC#N)c2nnncc2n1 + C → CC#N + CNc1cc(S(C)(=O)=O)nc2cnnnc12	-4.3	-6.0	4.4
CS(=O)(=O)c1cc2c(C=NC3CCNC3)cncc2[nH]1 + O[N+](=O)[O-] → CS(=O)(=O)c1cc2c(C=NC3CCNC3)c([N+](=O)[O-])ncc2[nH]1 + O	-25.2	-23.9	17.5
CS(=O)(=O)c1cc2c(C=NC3CCNC3)cncc2[nH]1 + O[N+](=O)[O-] → CS(=O)(=O)c1cc2c(C=NC3CCNC3)cnc([N+](=O)[O-])c2[nH]1 + O	-30.3	-28.6	21.0